# Calculated geometry and vibrations (isolated molecules, Å, at the energy minimum)

## CC(=O)N[C@H](C)c1cn[nH]c1, C7H11N3O

Vibrational wavenumbers, cm⁻¹: 34, 46, 71, 87, 173, 180, 224, 272, 316, 359, 418, 472, 497, 548, 604, 637, 666, 694, 728, 848, 877, 906, 948, 969, 999, 1022, 1050, 1060, 1064, 1130, 1163, 1176, 1250, 1272, 1290, 1360, 1382, 1385, 1407, 1418, 1436, 1480, 1493, 1501, 1505, 1512, 1542, 1606, 1735, 3038, 3058, 3084, 3116, 3140, 3143, 3148, 3249, 3275, 3637, 3685
Zero-point energy: 114.9 kcal/mol
Entropy at 298.15 K (vibrations below 60 cm^-1 counted as 60): 439.0 J/(mol K)
Rotational constants (GHz): 1.798, 0.765, 0.616

22
CC(=O)N[C@H](C)c1cn[nH]c1 C7H11N3O
H 0.7305 0.1697 2.9419
C 2.0466 1.0646 0.5076
H 0.3541 1.5997 -0.6975
H -3.2362 0.4673 2.3597
H 1.3657 -1.1351 -0.6555
N -2.2670 0.4726 2.1042
H 2.0262 1.9497 1.1394
C -1.7379 0.7117 0.8860
H 0.8072 -2.5119 -2.3179
H 2.4026 0.2291 1.1130
O -1.1105 0.1494 -2.0905
C -0.3684 0.6197 1.0318
C -0.0771 -1.9444 -2.5986
N -1.3441 0.2309 3.0495
C -0.2105 -0.6410 -1.8515
C 0.6619 0.7806 -0.0487
C -0.1875 0.3186 2.3992
H -0.0440 -1.7279 -3.6635
N 0.7369 -0.3947 -0.9124
H 2.7540 1.2263 -0.3032
H -2.3374 0.9085 0.0148
H -0.9648 -2.5434 -2.4079

## NCC[C@H]1CCCC[C@](/C=N/O)(C(F)(F)F)C1, C11H19F3N2O

Vibrational wavenumbers, cm⁻¹: 34, 54, 63, 83, 88, 121, 133, 165, 176, 207, 234, 252, 260, 289, 309, 321, 356, 360, 372, 377, 401, 410, 454, 492, 504, 514, 548, 585, 656, 692, 766, 789, 823, 854, 860, 866, 888, 912, 944, 964, 974, 980, 1002, 1034, 1046, 1072, 1096, 1108, 1124, 1136, 1146, 1173, 1176, 1202, 1218, 1220, 1230, 1270, 1272, 1292, 1301, 1321, 1325, 1344, 1357, 1371, 1380, 1394, 1398, 1403, 1406, 1416, 1431, 1442, 1476, 1490, 1494, 1496, 1508, 1509, 1522, 1668, 1700, 2987, 3007, 3015, 3018, 3032, 3044, 3050, 3061, 3068, 3070, 3075, 3080, 3082, 3092, 3108, 3120, 3516, 3596, 3841
Zero-point energy: 191.5 kcal/mol
Entropy at 298.15 K (vibrations below 60 cm^-1 counted as 60): 553.9 J/(mol K)
Rotational constants (GHz): 0.531, 0.377, 0.310

36
NCC[C@H]1CCCC[C@](/C=N/O)(C(F)(F)F)C1 C11H19F3N2O
H 0.3378 2.6871 0.0181
H -0.8125 -2.7401 1.2912
H 0.2218 -0.9600 1.3570
H -2.0569 1.5415 0.5170
C 1.3841 0.2505 0.0400
C -2.1719 -1.2284 0.5498
C 0.0518 -0.0838 0.7307
H 0.6200 3.1459 -1.6439
H -1.1594 1.5638 -2.3930
H -0.1668 0.7248 1.4271
H 3.3772 1.0583 0.6746
C 0.2830 2.3236 -1.0118
O 3.0076 2.0411 2.7594
C -1.1588 1.9913 -1.3858
C 2.3415 0.9363 0.9850
H 0.8976 0.5409 -2.0479
C -1.1855 -0.2918 -0.1562
H -3.1130 -1.2259 -0.0030
H -2.8714 0.8333 -0.8622
N 1.9489 1.4077 2.0985
F 3.2352 -0.8052 -1.0176
C -1.7168 -2.6747 0.6748
F 1.3215 -1.7625 -1.2341
H -1.4700 -4.2878 -0.5545
C 1.2400 1.1474 -1.2073
C 2.0753 -1.0422 -0.3887
F 2.3535 -1.8354 0.6515
H -0.9100 -0.7487 -1.1101
H -0.6927 -2.9701 -1.0734
H 2.2326 1.5114 -1.4749
H 2.5969 2.3393 3.5739
H -2.4913 -3.2326 1.2014
N -1.5532 -3.2845 -0.6456
H -2.3790 -0.8291 1.5484
H -1.7326 2.9182 -1.4465
C -1.8846 1.0403 -0.4418

## NCC[C@H]1CCCC[C@@](/C=N\O)(C(F)(F)F)C1, C11H19F3N2O

Vibrational wavenumbers, cm⁻¹: 34, 62, 73, 83, 100, 129, 148, 168, 185, 212, 242, 254, 271, 279, 314, 327, 332, 338, 382, 401, 434, 455, 474, 496, 530, 545, 571, 588, 675, 731, 773, 788, 812, 835, 865, 871, 890, 893, 924, 929, 961, 981, 989, 1029, 1055, 1061, 1086, 1093, 1123, 1127, 1149, 1169, 1177, 1184, 1222, 1230, 1254, 1258, 1285, 1295, 1311, 1320, 1330, 1343, 1367, 1373, 1383, 1396, 1401, 1403, 1404, 1414, 1422, 1433, 1480, 1489, 1494, 1496, 1503, 1515, 1535, 1659, 1702, 2992, 3004, 3013, 3015, 3028, 3040, 3049, 3057, 3061, 3064, 3067, 3072, 3087, 3110, 3120, 3163, 3496, 3582, 3844
Zero-point energy: 191.8 kcal/mol
Entropy at 298.15 K (vibrations below 60 cm^-1 counted as 60): 546.5 J/(mol K)
Rotational constants (GHz): 0.561, 0.371, 0.323

36
NCC[C@H]1CCCC[C@@](/C=N\O)(C(F)(F)F)C1 C11H19F3N2O
F -1.9819 -2.6557 -0.3474
H 3.0842 -2.9580 -1.7578
C -0.1553 -1.6218 2.0441
C 0.5598 -1.8827 0.7176
N 0.8627 2.6396 -1.8085
H 0.1591 -2.4067 2.7341
H -1.1612 2.2436 -2.0037
H 1.4981 3.1815 -1.2358
H 0.9894 2.9602 -2.7592
O 2.2649 -2.6779 -1.3452
H -1.2594 0.3724 -1.2307
H -1.8249 -0.2954 0.2773
F -0.3938 -3.3965 -1.5873
C -0.2019 1.0978 0.5128
N 2.0483 -1.4370 -1.9521
H 1.2884 -0.1722 2.6645
H -1.5077 0.9371 2.1940
H -0.0445 1.8404 2.5222
H -0.1639 3.2291 0.7006
H 0.8543 0.1167 -2.0417
C 0.1991 -0.2763 2.6736
H -0.8531 3.8928 -1.5039
C 0.9791 -0.8530 -1.5725
C -0.6919 2.4882 0.0919
F -1.6208 -1.7781 -2.2834
H -1.7517 2.5864 0.3470
C -0.9243 -0.0075 -0.2668
C -1.0114 -2.2828 -1.1986
H -1.2367 -1.7278 1.9406
H 0.6639 -2.9529 0.5551
H 0.8704 1.0413 0.3014
C -0.5166 2.8583 -1.3740
C -0.0744 -1.2616 -0.5516
H 1.5788 -1.5045 0.8011
C -0.4265 0.9484 2.0184
H -0.0987 -0.2856 3.7242

## C=C/C=C/[C@H]1C[C@@H]1CCl, C8H11Cl

Vibrational wavenumbers, cm⁻¹: 40, 70, 99, 148, 168, 173, 288, 344, 373, 400, 489, 572, 661, 740, 810, 840, 881, 899, 915, 920, 964, 974, 978, 1033, 1068, 1081, 1108, 1119, 1154, 1200, 1225, 1253, 1289, 1293, 1317, 1333, 1359, 1443, 1458, 1492, 1508, 1652, 1708, 3084, 3135, 3143, 3144, 3146, 3148, 3152, 3160, 3176, 3238, 3244
Zero-point energy: 105.2 kcal/mol
Entropy at 298.15 K (vibrations below 60 cm^-1 counted as 60): 415.5 J/(mol K)
Rotational constants (GHz): 3.461, 0.491, 0.448

20
C=C/C=C/[C@H]1C[C@@H]1CCl C8H11Cl
C -1.4014 0.6942 -0.9801
H 0.5953 1.4492 -1.4317
H 0.9179 -1.6679 0.3270
H 2.3877 -2.3155 3.7293
C 1.6162 -0.9974 2.2685
C -2.0444 1.7224 -1.8475
C -0.5891 -0.3940 -1.6320
H -1.9544 0.4168 -0.0932
H -3.0576 1.4480 -2.1269
H 1.8475 -3.0908 2.1409
H 0.8704 1.2893 1.1029
C 1.9699 -2.1987 2.7407
C 0.7100 0.4189 0.4739
H 1.7483 -0.1177 2.8882
C 1.0528 -0.7873 0.9461
H -0.6537 -1.3821 -1.2036
C 0.1002 0.6831 -0.8463
H -1.4594 1.8995 -2.7465
Cl -2.1675 3.3010 -1.0022
H -0.4887 -0.3708 -2.7073